Vibrations of CCN1CC(C#C[C@@H]2COC[C@H](OC(F)(F)F)[C@@H]2SC)C1, C14H20F3NO2S, calculated (isolated molecules, harmonic):

Frequencies (harmonic, cm-1): 14, 18, 27, 37, 47, 66, 88, 107, 114, 128, 142, 162, 178, 216, 226, 240, 252, 262, 280, 295, 315, 333, 356, 382, 426, 439, 458, 470, 506, 524, 543, 569, 591, 631, 657, 688, 696, 701, 748, 780, 815, 873, 875, 909, 914, 960, 965, 973, 978, 987, 1008, 1022, 1025, 1055, 1080, 1090, 1119, 1125, 1127, 1136, 1146, 1169, 1171, 1181, 1193, 1211, 1227, 1229, 1251, 1266, 1276, 1285, 1299, 1312, 1318, 1328, 1330, 1339, 1350, 1357, 1360, 1367, 1393, 1398, 1410, 1421, 1435, 1476, 1494, 1498, 1499, 1501, 1508, 1514, 1517, 1526, 2314, 2919, 2973, 2984, 3018, 3024, 3042, 3045, 3055, 3062, 3064, 3066, 3102, 3104, 3114, 3117, 3128, 3129, 3132, 3134, 3153
Zero-point energy: 9.050 eV
Entropy at 298.15 K (vibrations below 60 cm^-1 counted as 60): 641.8 J/(mol K)
Rotational constants (GHz): 0.655, 0.115, 0.113